Computed positions (Å), relaxed positions (Å), forces (meV/Å, ±9) and work on the way back, half of force times distance (meV), distorted molecules. Atoms in the order of the SMILES, hydrogens last

N#CCCCCF:

N1: at (-0.018, 1.777, -2.728); relaxed (-0.172, 1.766, -2.761); force (-6209, -3415, 9676); work (337)
C2: at (-0.765, 1.360, -1.617); relaxed (-0.749, 1.375, -1.839); force (13384, 9635, -21706); work (2589)
C3: at (-1.416, 0.828, -0.749); relaxed (-1.431, 0.864, -0.648); force (-8867, -7334, 12275); work (554)
C4: at (-0.226, 0.308, 0.235); relaxed (-0.436, 0.434, 0.432); force (-9470, 7452, 8296); work (2281)
C5: at (0.495, -0.786, -0.006); relaxed (0.477, -0.691, -0.030); force (-1057, -3506, -5199); work (-95)
C6: at (1.368, -1.169, 0.921); relaxed (1.450, -1.113, 1.041); force (1370, 2781, 8753); work (659)
F7: at (0.471, -1.507, 2.133); relaxed (0.755, -1.581, 2.151); force (1760, 200, -1301); work (231)
H8: at (-2.145, 1.618, -0.190); relaxed (-2.095, 1.641, -0.275); force (1663, -1864, -817); work (55)
H9: at (-2.076, -0.132, -0.930); relaxed (-2.052, 0.020, -0.950); force (1082, 1916, -306); work (162)
H10: at (-0.880, 0.107, 1.446); relaxed (-1.000, 0.114, 1.307); force (1294, 351, -3454); work (164)
H11: at (0.091, 1.317, 0.606); relaxed (0.162, 1.296, 0.731); force (1477, -1279, -684); work (23)
H12: at (-0.075, -1.688, -0.197); relaxed (-0.119, -1.557, -0.328); force (-561, 194, -1122); work (99)
H13: at (1.031, -0.350, -0.759); relaxed (1.050, -0.376, -0.904); force (2210, -607, -3481); work (281)
H14: at (1.899, -1.995, 0.840); relaxed (2.098, -1.918, 0.698); force (2293, -3704, -894); work (149)
H15: at (2.007, -0.320, 1.277); relaxed (2.064, -0.275, 1.374); force (-367, -818, -36); work (-31)

Sum of the work: 7458 meV. Energy above the relaxed shape: 7853 meV

[N-]=[N+]=Cc1ncccc1C(N)=O:

N1: at (3.364, -2.347, -1.224); relaxed (3.364, -2.347, -1.224); force (147, -108, -78); work (0)
N2: at (2.642, -1.812, -0.539); relaxed (2.642, -1.812, -0.539); force (-135, 190, 485); work (0)
C3: at (1.802, -1.184, 0.246); relaxed (1.802, -1.184, 0.246); force (922, -99, 1833); work (0)
C4: at (0.625, -0.619, -0.363); relaxed (0.625, -0.619, -0.363); force (2298, -362, 4396); work (0)
N5: at (0.695, -0.941, -1.560); relaxed (0.481, -0.844, -1.683); force (-6767, 2059, -8216); work (1329)
C6: at (-0.589, -0.356, -2.300); relaxed (-0.589, -0.356, -2.300); force (2489, -1102, 1452); work (0)
C7: at (-1.584, 0.376, -1.664); relaxed (-1.584, 0.376, -1.664); force (1270, -1031, -1111); work (0)
C8: at (-1.426, 0.629, -0.311); relaxed (-1.426, 0.629, -0.311); force (647, -54, 1375); work (0)
C9: at (-0.312, 0.146, 0.368); relaxed (-0.312, 0.146, 0.368); force (-1379, 802, -251); work (0)
C10: at (-0.124, 0.428, 1.821); relaxed (-0.124, 0.428, 1.821); force (77, -17, 53); work (0)
N11: at (-0.703, 1.583, 2.270); relaxed (-0.703, 1.583, 2.270); force (-5, -29, -13); work (0)
O12: at (0.472, -0.319, 2.576); relaxed (0.472, -0.319, 2.576); force (-71, 16, -24); work (0)
H13: at (2.017, -1.186, 1.297); relaxed (2.017, -1.186, 1.297); force (171, -95, 10); work (0)
H14: at (-0.657, -0.569, -3.360); relaxed (-0.657, -0.569, -3.360); force (276, -136, 178); work (0)
H15: at (-2.445, 0.731, -2.209); relaxed (-2.445, 0.731, -2.209); force (29, -41, -78); work (0)
H16: at (-2.184, 1.181, 0.230); relaxed (-2.184, 1.181, 0.230); force (28, -7, 5); work (0)
H17: at (-0.485, 1.833, 3.218); relaxed (-0.485, 1.833, 3.218); force (-8, -13, -9); work (0)
H18: at (-0.897, 2.327, 1.629); relaxed (-0.897, 2.327, 1.629); force (10, 23, -7); work (0)

Sum of the work: 1329 meV. Energy above the relaxed shape: 1551 meV